**Enthalpies of isomers (computed, isolated molecules, 298.15 K)**

**C12H22O2 (±1 kJ/mol)**

isomer: ΔH relative to the lowest isomer listed (kJ/mol)
- C[C@@H]1CC[C@@H](C(=O)O)[C@H](C(C)(C)C)C1: 0.0
- C[C@@H]1CC[C@H](C(=O)O)[C@H](C(C)(C)C)C1: 0.7
- C[C@@H]1CC[C@H](C(=O)O)[C@@H](C(C)(C)C)C1: 7.9
- C[C@@H]1CC[C@@H](C(=O)O)[C@@H](C(C)(C)C)C1: 9.4

**C7H13NS2 (±0.8 kJ/mol)**

- C1CC[C@@H]2CSS[C@@H]2NC1: 0.0
- C1CC[C@@H]2CSS[C@H]2NC1: 8.2

**C9H9BrOS (±2 kJ/mol)**

- O=C1[C@H](Br)CC[C@@H]1c1cccs1: 0.0
- COc1ccc(CC(=S)Br)cc1: 69.6
- C[S@@](=O)/C=C/c1cccc(Br)c1: 100.4
- C=CO[C@@H](Br)/C=C/c1cccs1: 133.0
- C=C[C@@H](O/C=C\Br)c1cccs1: 168.4

**C15H27NO3 (±1.2 kJ/mol)**

- CN[C@@]12CC[C@H](OC)C[C@@H]1C[C@@H](C)C[C@H]2C(=O)OC: 0.0
- CN[C@@]12CC[C@H](OC)C[C@@H]1C[C@H](C)C[C@@H]2C(=O)OC: 8.2
- CN[C@@]12CC[C@@H](OC)C[C@H]1C[C@H](C)C[C@H]2C(=O)OC: 11.5
- CN[C@@]12CC[C@@H](OC)C[C@H]1C[C@H](C)C[C@@H]2C(=O)OC: 16.6

**C7H9N (±0.8 kJ/mol)**

- C=C[C@@H]1N[C@H]1C#CC: 0.0
- C=C[C@@H]1N[C@@H]1C#CC: 5.2

**C8H9NO3 (±0.9 kJ/mol)**

- CC(=O)O[C@@H]1CC[C@@H](C#N)C1=O: 0.0
- CC(=O)O[C@@H]1CC[C@H](C#N)C1=O: 8.0